**Reaction enthalpies from bond strengths (computed, gas phase, 298.15 K, bond dissociation enthalpies in kcal/mol, machine-learned potential, ±0.5 kcal/mol)**

COC(=O)C1CCN(N)C1 + CCl → CC1CCN(N)C1 + COC(=O)Cl; broken C-C in COC(=O)C1CCN(N)C1 91.4, C-Cl in CCl 83.6; formed C-C in CC1CCN(N)C1 87.3, C-Cl in COC(=O)Cl 86.0; ΔH 175.0 - 173.3 = 1.7 kcal/mol